A distorted molecule, calculated positions (Å), displacements from the relaxed shape (Å), forces (eV/Å, ±0.009) and work on the way back, half of force times distance (eV). Atoms in the order of the SMILES, hydrogens last

# C=C(C)C[C@@H](Cc1ccccc1)OC(C)=O

atom x y z dx dy dz Fx Fy Fz work
C1 -1.893 -0.920 3.043 0.000 0.000 0.000 -0.021 0.007 -0.008 0.000
C2 -0.888 -1.009 2.170 0.000 0.000 0.000 -0.009 0.007 0.006 0.000
C3 0.493 -1.420 2.585 0.000 0.000 0.000 0.017 -0.003 0.038 0.000
C4 -1.092 -0.705 0.712 0.000 0.000 0.000 0.023 0.008 -0.004 0.000
C5 -0.340 0.527 0.240 0.000 0.000 0.000 0.029 -0.015 0.036 0.000
C6 -0.449 0.754 -1.265 0.000 0.000 0.000 -0.024 0.011 -0.022 0.000
C7 0.363 -0.250 -2.035 0.000 0.000 0.000 0.048 -0.021 -0.006 0.000
C8 -0.239 -1.312 -2.707 0.000 0.000 0.000 -0.069 -0.060 -0.032 0.000
C9 0.531 -2.254 -3.383 0.000 0.000 0.000 -1.127 -1.941 -1.240 0.000
C10 1.916 -2.145 -3.392 0.000 0.000 0.000 -0.019 -0.093 -0.075 0.000
C11 2.527 -1.086 -2.726 0.000 0.000 0.000 -0.022 -0.002 0.022 0.000
C12 1.756 -0.148 -2.052 0.000 0.000 0.000 -0.030 0.005 -0.005 0.000
O13 -0.922 1.649 0.933 0.000 0.000 0.000 -0.003 -0.008 -0.016 0.000
C14 -0.116 2.708 1.124 0.000 0.000 0.000 -0.017 -0.008 -0.005 0.000
C15 -0.843 3.810 1.833 0.000 0.000 0.000 -0.006 0.016 0.004 0.000
O16 1.031 2.754 0.757 0.000 0.000 0.000 0.023 0.008 -0.004 0.000
H17 -2.884 -0.620 2.728 0.000 0.000 0.000 0.015 -0.006 0.002 0.000
H18 -1.749 -1.145 4.091 0.000 0.000 0.000 0.008 -0.001 0.004 0.000
H19 0.531 -1.648 3.649 0.000 0.000 0.000 -0.006 -0.001 -0.019 0.000
H20 0.816 -2.302 2.030 0.000 0.000 0.000 0.002 -0.010 -0.015 0.000
H21 1.222 -0.634 2.382 0.000 0.000 0.000 -0.007 0.008 -0.001 0.000
H22 -0.741 -1.548 0.109 0.000 0.000 0.000 -0.003 -0.005 0.003 0.000
H23 -2.153 -0.565 0.502 0.000 0.000 0.000 -0.018 -0.001 -0.006 0.000
H24 0.713 0.472 0.512 0.000 0.000 0.000 -0.020 0.005 -0.003 0.000
H25 -0.085 1.759 -1.479 0.000 0.000 0.000 0.001 -0.005 -0.001 0.000
H26 -1.499 0.705 -1.558 0.000 0.000 0.000 0.005 0.002 0.001 0.000
H27 -1.317 -1.401 -2.703 0.000 0.000 0.000 -0.014 0.005 0.000 0.000
H28 -0.001 -3.152 -3.954 -0.049 -0.081 -0.052 1.246 2.096 1.335 0.150
H29 2.516 -2.874 -3.919 0.000 0.000 0.000 -0.006 0.009 0.010 0.000
H30 3.604 -0.991 -2.731 0.000 0.000 0.000 -0.009 -0.010 -0.013 0.000
H31 2.232 0.678 -1.537 0.000 0.000 0.000 0.006 0.008 0.008 0.000
H32 -0.136 4.574 2.134 0.000 0.000 0.000 0.001 0.003 -0.001 0.000
H33 -1.581 4.241 1.158 0.000 0.000 0.000 0.006 -0.008 0.007 0.000
H34 -1.373 3.415 2.696 0.000 0.000 0.000 -0.002 -0.002 0.002 0.000

Sum of the work: 0.150 eV. Energy above the relaxed shape: 0.166 eV